Conformers (computed, gas phase, atoms numbered as in the SMILES, hydrogens last, ±0.1 kcal/mol):

FC(F)(F)OCN1CCCc2ocnc21

| conformer | shape | energy above the lowest (kcal/mol) |
| --- | --- | --- |
| 1 | F1-C2-O5-C6 -180°; C2-O5-C6-N7 178°; O5-C6-N7-C8 62° | 0.00 |
| 2 | F1-C2-O5-C6 60°; C2-O5-C6-N7 126°; O5-C6-N7-C8 -65° | 0.05 |
| 3 | F1-C2-O5-C6 -51°; C2-O5-C6-N7 -82°; O5-C6-N7-C8 -52° | 0.41 |
| 4 | F1-C2-O5-C6 -177°; C2-O5-C6-N7 -164°; O5-C6-N7-C8 64° | 0.53 |
| 5 | F1-C2-O5-C6 157°; C2-O5-C6-N7 70°; O5-C6-N7-C8 -83° | 1.80 |

FC(F)(F)OCN[C@@H]1S[C@@H]2CCN[C@@H]2[C@@H]1Cl

| conformer | shape | energy above the lowest (kcal/mol) |
| --- | --- | --- |
| 1 | F1-C2-O5-C6 60°; C2-O5-C6-N7 176°; O5-C6-N7-C8 -60°; C6-N7-C8-S9 -63° | 0.00 |
| 2 | F1-C2-O5-C6 156°; C2-O5-C6-N7 59°; O5-C6-N7-C8 -153°; C6-N7-C8-S9 -63°; hydrogen bond N7-H···N13 2.19 Å | 1.01 |
| 3 | F1-C2-O5-C6 60°; C2-O5-C6-N7 -178°; O5-C6-N7-C8 -64°; C6-N7-C8-S9 -156° | 1.77 |
| 4 | F1-C2-O5-C6 -60°; C2-O5-C6-N7 180°; O5-C6-N7-C8 -62°; C6-N7-C8-S9 -152° | 2.61 |
| 5 | F1-C2-O5-C6 -59°; C2-O5-C6-N7 -176°; O5-C6-N7-C8 -62°; C6-N7-C8-S9 -154° | 2.85 |

FC(F)(F)OCN[C@@H]1S[C@@H]2CCN[C@H]2[C@H]1Cl

| conformer | shape | energy above the lowest (kcal/mol) |
| --- | --- | --- |
| 1 | F1-C2-O5-C6 -60°; C2-O5-C6-N7 179°; O5-C6-N7-C8 -69°; C6-N7-C8-S9 -159° | 0.00 |
| 2 | F1-C2-O5-C6 -179°; C2-O5-C6-N7 -174°; O5-C6-N7-C8 65°; C6-N7-C8-S9 -146° | 0.42 |
| 3 | F1-C2-O5-C6 -58°; C2-O5-C6-N7 -174°; O5-C6-N7-C8 72°; C6-N7-C8-S9 63° | 1.39 |
| 4 | F1-C2-O5-C6 60°; C2-O5-C6-N7 177°; O5-C6-N7-C8 -71°; C6-N7-C8-S9 -162° | 1.84 |
| 5 | F1-C2-O5-C6 -59°; C2-O5-C6-N7 -175°; O5-C6-N7-C8 65°; C6-N7-C8-S9 -148° | 2.20 |

FC(F)(F)OCN[C@@H]1S[C@H]2CCN[C@@H]2[C@@H]1Cl

| conformer | shape | energy above the lowest (kcal/mol) |
| --- | --- | --- |
| 1 | F1-C2-O5-C6 179°; C2-O5-C6-N7 176°; O5-C6-N7-C8 -63°; C6-N7-C8-S9 -154° | 0.00 |
| 2 | F1-C2-O5-C6 -60°; C2-O5-C6-N7 -179°; O5-C6-N7-C8 -62°; C6-N7-C8-S9 -152° | 1.54 |
| 3 | F1-C2-O5-C6 175°; C2-O5-C6-N7 159°; O5-C6-N7-C8 -80°; C6-N7-C8-S9 -63° | 1.87 |
| 4 | F1-C2-O5-C6 -58°; C2-O5-C6-N7 -133°; O5-C6-N7-C8 62°; C6-N7-C8-S9 -167° | 2.96 |
| 5 | F1-C2-O5-C6 -56°; C2-O5-C6-N7 93°; O5-C6-N7-C8 79°; C6-N7-C8-S9 -172° | 3.70 |